Enthalpies of isomers, calculated (gas phase, 298.15 K)

C14H28ClFN3O2PS2 (±0.015 eV):

| isomer | ΔH relative to the lowest isomer listed (eV) |
| --- | --- |
| C[P@@](CS(N)(=O)=O)[C@]1(C(C)(C)C)C[C@@H]2S[C@@H](F)N[C@@H](Cl)[C@@]2(CN)C1 | 0.099 |
| C[P@@](CS(N)(=O)=O)[C@@]1(C(C)(C)C)C[C@H]2S[C@@H](F)N[C@@H](Cl)[C@@]2(CN)C1 | 0.243 |
| C[P@@](CS(N)(=O)=O)[C@@]1(C(C)(C)C)C[C@@H]2S[C@H](F)N[C@@H](Cl)[C@]2(CN)C1 | 0.000 |
| C[P@@](CS(N)(=O)=O)[C@@]1(C(C)(C)C)C[C@@H]2S[C@H](F)N[C@H](Cl)[C@]2(CN)C1 | 0.183 |

C7H11ClO (±0.008 eV):

| isomer | ΔH relative to the lowest isomer listed (eV) |
| --- | --- |
| C[C@@H]1CCC(=O)[C@@H](Cl)C1 | 0.000 |
| C[C@@H]1CCC(=O)[C@H](Cl)C1 | 0.047 |

C12H14O3S (±0.011 eV):

| isomer | ΔH relative to the lowest isomer listed (eV) |
| --- | --- |
| CC(=O)Cc1cccc(/C=C\S(C)(=O)=O)c1 | 0.111 |
| CC(=O)Cc1cccc(/C=C/S(C)(=O)=O)c1 | 0.000 |

C9H17O3P (±0.02 eV):

| isomer | ΔH relative to the lowest isomer listed (eV) |
| --- | --- |
| CC[C@@]1([P@](C)CC(=O)O)C[C@H]1OC | 3.643 |
| CP(C)COC(=O)OCC1CCC1 | 3.432 |
| COC(=O)C[P@@](C)C1(O)CCCC1 | 2.588 |
| COC(=O)[C@@H]1CCC[C@H]1P(C)(C)=O | 1.012 |
| CC(C)CC(=O)OC(=O)CP(C)C | 2.129 |
| CC(=O)C[C@@H](CP(C)C)OC(C)=O | 2.353 |
| CC(=O)O[C@@H]1CCC[C@@H]1P(C)(C)=O | 0.828 |
| O=P(O)(O)[C@@H]1CCC[C@H](C2CC2)C1 | 0.000 |

C9H15NO2 (±0.01 eV):

| isomer | ΔH relative to the lowest isomer listed (eV) |
| --- | --- |
| CC(=O)CCN(C)/C=C/[C@@H]1CO1 | 0.000 |
| CC(=O)CCN(C)/C=C\[C@@H]1CO1 | 0.157 |

C6H8N2O3 (±0.02 eV):

| isomer | ΔH relative to the lowest isomer listed (eV) |
| --- | --- |
| C#CCOC(=O)NCC(N)=O | 0.000 |
| N#CCN[C@@H](C(=O)O)[C@H]1CO1 | 0.522 |
| CC(=O)Nc1cc(CO)no1 | 0.305 |
| COC(=O)/C(CCC#N)=N/O | 0.919 |

C11H11NOS (±0.03 eV):

| isomer | ΔH relative to the lowest isomer listed (eV) |
| --- | --- |
| N#CC[C@@H]1CC[C@@H](c2cccs2)C1=O | 0.186 |
| C#CCC(=O)Nc1cccc(SC)c1 | 1.122 |
| CC(=O)CSCc1ccc(C#N)cc1 | 0.000 |
| COCc1ncccc1-c1cccs1 | 0.642 |
| C#CCNC(=O)c1cccc(SC)c1 | 1.300 |
| C#Cc1cccc(NC(=O)CSC)c1 | 1.050 |
| C#Cc1cccc(C(=O)NCSC)c1 | 1.131 |
| C#C[C@@H](NC(=O)c1ccccc1)SC | 1.349 |

C14H26N6O4 (±0.015 eV):

| isomer | ΔH relative to the lowest isomer listed (eV) |
| --- | --- |
| C[C@@H]1N[C@@H](C=O)[C@@]2([N+](=O)[O-])[C@H](/C=N/O)C[C@@H](CN)[C@@H](N(C)C)[C@@H]2N1 | 0.132 |
| C[C@@H]1N[C@@H](C=O)[C@]2([N+](=O)[O-])[C@@H](/C=N\O)C[C@H](CN)[C@H](N(C)C)[C@@H]2N1 | 0.124 |
| C[C@@H]1N[C@@H](C=O)[C@]2([N+](=O)[O-])[C@@H](/C=N\O)C[C@@H](CN)[C@H](N(C)C)[C@@H]2N1 | 0.111 |
| C[C@@H]1N[C@@H](C=O)[C@@]2([N+](=O)[O-])[C@H](N1)[C@@H](N(C)C)[C@H](CN)C[C@@H]2/C=N/O | 0.000 |